**Binding of pairs of molecules (calculated, gas phase, best geometry found, against the relaxed molecules far apart, ±0.1 kcal/mol)**

{"pair": "CF with NC(N)=O", "energy_gained_on_contact_kcal_per_mol": 5.0, "closest_contact": "F···H 2.21 Å"}

13
CF and NC(N)=O, energy gained on contact 5.0 kcal/mol
C -1.791 -1.194 0.230
F -1.485 -0.174 1.137
H -2.508 -0.804 -0.486
H -0.874 -1.491 -0.268
H -2.218 -2.021 0.789
N 1.478 -0.186 0.515
C 1.515 0.738 -0.507
N 0.298 1.305 -0.805
O 2.522 0.971 -1.144
H 2.387 -0.438 0.859
H 0.744 -0.121 1.198
H -0.426 1.309 -0.110
H 0.357 2.104 -1.408